Conformers, calculated (isolated molecules, atoms numbered as in the SMILES, hydrogens last, from a machine-learned potential, ±0.1 kcal/mol)

**Sc1cccc2cc(Cc3ccccc3)[nH]c12**

| conformer | shape | relative energy (kcal/mol) |
| --- | --- | --- |
| 1 | H18-S1-C2-C3 106°; C7-C8-C9-C10 134°; C8-C9-C10-C11 112° | 0.00 |
| 2 | H18-S1-C2-C3 100°; C7-C8-C9-C10 -137°; C8-C9-C10-C11 72° | 0.01 |
| 3 | H18-S1-C2-C3 101°; C7-C8-C9-C10 1°; C8-C9-C10-C11 92° | 0.72 |

**c1ccc(-c2cccc3cc(C4CC4)[nH]c23)cc1**

| conformer | shape | relative energy (kcal/mol) |
| --- | --- | --- |
| 1 | C3-C4-C5-C6 135°; C10-C11-C12-C13 23° | 0.00 |
| 2 | C3-C4-C5-C6 45°; C10-C11-C12-C13 94° | 0.03 |
| 3 | C3-C4-C5-C6 46°; C10-C11-C12-C13 147° | 0.38 |

**Brc1cccc2ccc(C3CC3)cc12**

| conformer | shape | relative energy (kcal/mol) |
| --- | --- | --- |
| 1 | C8-C9-C10-C11 35° | 0.00 |
| 2 | C8-C9-C10-C11 -145° | 0.17 |
| 3 | C8-C9-C10-C11 127° | 1.20 |